Calculated proton affinities (gas phase, 298.15 K, ±0.5 kcal/mol)

CN(C)CN=CCS:

ion formed: atom | proton affinity (kcal/mol)
C[NH+](C)CN=CCS: N | 229.5
CN(C)C[NH+]=CCS: N | 223.5

C=CC(O)(CC(F)(F)F)OC:

C=CC(O)(CC(F)(F)F)[OH+]C: O | 195.8

CC(C)c1ccnc(Cl)n1:

CC(C)c1ccnc(Cl)[nH+]1: N | 214.3
CC(C)c1cc[nH+]c(Cl)n1: N | 214.3

Cc1ccc(-c2cc([N+](=O)[O-])on2)cc1:

Cc1ccc(-c2cc([N+](=O)[O-])o[nH+]2)cc1: N | 200.4